**Calculated bond lengths and angles (isolated molecules, atoms numbered as in the SMILES, hydrogens last)**

**C=C[C@@H]1[C@@H]2CCCC[C@@H]2O[C@@H]1CC**

bond: length (Å)
- C1=C2: 1.333
- C2-C3: 1.494
- C3-C4: 1.542
- C4-C5: 1.529
- C5-C6: 1.524
- C6-C7: 1.524
- C7-C8: 1.523
- C8-C9: 1.515
- C9-O10: 1.422
- O10-C11: 1.430
- C11-C12: 1.519
- C12-C13: 1.523
- C11-C3: 1.564
- C9-C4: 1.525

angle: value (degrees)
- C1-C2-C3: 123.7
- C2-C3-C4: 114.4
- C2-C3-C11: 116.8
- C4-C3-C11: 102.6
- C3-C4-C5: 113.7
- C3-C4-C9: 100.1
- C5-C4-C9: 111.7
- C4-C5-C6: 111.7
- C5-C6-C7: 110.1
- C6-C7-C8: 110.3
- C7-C8-C9: 112.7
- C8-C9-O10: 109.8
- C8-C9-C4: 116.1
- O10-C9-C4: 103.1

**N#Cc1ccc(/C=C/[C@@H](O)OC(F)(F)F)cc1**

bond: length (Å)
- N1#C2: 1.158
- C2-C3: 1.434
- C3:C4: 1.394
- C4:C5: 1.387
- C5:C6: 1.397
- C6-C7: 1.466
- C7=C8: 1.335
- C8-C9: 1.487
- C9-O10: 1.384
- C9-O11: 1.452
- O11-C12: 1.335
- C12-F13: 1.349
- C12-F14: 1.338
- C12-F15: 1.316
- C6:C16: 1.400
- C16:C17: 1.383
- C17:C3: 1.398

angle: value (degrees)
- N1-C2-C3: 179.9
- C2-C3-C4: 120.1
- C2-C3-C17: 119.9
- C4-C3-C17: 120.0
- C3-C4-C5: 119.5
- C4-C5-C6: 121.2
- C5-C6-C7: 118.7
- C5-C6-C16: 118.6
- C7-C6-C16: 122.7
- C6-C7-C8: 126.3
- C7-C8-C9: 122.0
- C8-C9-O10: 108.5
- C8-C9-O11: 106.5
- O10-C9-O11: 110.1